# Calculated bonds broken and formed (isolated molecules, 298.15 K, bond dissociation enthalpies in kcal/mol, ±0.5 kcal/mol)

CCN(C=O)COC(F)(F)F + hydrogen ([H][H]) -> ethane (CC) + O=CNCOC(F)(F)F: ΔH -11.1 kcal/mol
  broken: C-N in CCN(C=O)COC(F)(F)F 96.5, H-H in hydrogen ([H][H]) 104.1
  formed: C-H in ethane (CC) 101.0, N-H in O=CNCOC(F)(F)F 110.7

CCN(C=O)Cc1ccncc1 + hydrogen ([H][H]) -> CCN(C)C=O + pyridine (c1ccncc1): ΔH -5.6 kcal/mol
  broken: C-C in CCN(C=O)Cc1ccncc1 95.3, H-H in hydrogen ([H][H]) 104.1
  formed: C-H in CCN(C)C=O 93.1, C-H in pyridine (c1ccncc1) 111.9

CN(C=O)CBr + ammonia (N) -> formamide (NC=O) + CNCBr: ΔH 2.4 kcal/mol
  broken: C-N in CN(C=O)CBr 94.4, N-H in ammonia (N) 107.2
  formed: C-N in formamide (NC=O) 99.4, N-H in CNCBr 99.8

CN(C=O)CC(=O)O + bromine (BrBr) -> hydrogen bromide (Br) + O=CN(CBr)CC(=O)O: ΔH -12.1 kcal/mol
  broken: H-C in CN(C=O)CC(=O)O 95.6, Br-Br in bromine (BrBr) 46.0
  formed: H-Br in hydrogen bromide (Br) 87.2, C-Br in O=CN(CBr)CC(=O)O 66.5

CN(C=O)CC(F)(F)F + water (O) -> methanol (CO) + O=CNCC(F)(F)F: ΔH 9.9 kcal/mol
  broken: C-N in CN(C=O)CC(F)(F)F 93.5, O-H in water (O) 118.6
  formed: C-O in methanol (CO) 91.8, N-H in O=CNCC(F)(F)F 110.4